Geometry and vibrations (computed, isolated molecules, Å, at the energy minimum):

CSCCOS(C)(=O)=O, C4H10O3S2

Harmonic vibrations (cm^-1): 51, 80, 93, 127, 176, 197, 225, 281, 297, 328, 341, 415, 490, 521, 550, 673, 724, 750, 803, 872, 967, 978, 989, 993, 1001, 1055, 1104, 1204, 1235, 1272, 1342, 1361, 1365, 1405, 1419, 1453, 1463, 1474, 1475, 1499, 1514, 3043, 3047, 3069, 3078, 3110, 3138, 3144, 3151, 3177, 3186
Zero-point energy: 93.9 kcal/mol
Entropy at 298.15 K (vibrations below 60 cm^-1 counted as 60): 431.0 J/(mol K)
Rotational constants (GHz): 2.162, 0.772, 0.723

19
CSCCOS(C)(=O)=O
C 0.379 1.268 2.087
S 1.607 0.506 1.011
C 1.047 -1.207 1.052
C -0.316 -1.455 0.447
O -0.291 -1.183 -0.968
S -1.180 -0.020 -1.578
C 0.057 0.942 -2.368
O -2.009 -0.597 -2.576
O -1.761 0.731 -0.511
H 0.344 0.755 3.046
H 0.707 2.292 2.251
H -0.601 1.281 1.618
H 1.037 -1.558 2.086
H 1.803 -1.777 0.513
H -0.583 -2.506 0.543
H -1.085 -0.847 0.917
H 0.563 0.312 -3.093
H -0.461 1.756 -2.867
H 0.743 1.307 -1.610

CSc1cc(O[Si](C)(C)CCc2ccccc2)nn1[Si](C)(C)C, C17H28N2OSSi2

Harmonic vibrations (cm^-1): 22, 27, 40, 42, 49, 54, 56, 76, 102, 109, 121, 123, 135, 143, 148, 154, 168, 173, 180, 182, 190, 200, 201, 216, 221, 236, 246, 253, 262, 278, 325, 340, 388, 403, 409, 421, 449, 486, 541, 554, 607, 628, 643, 649, 672, 683, 687, 697, 702, 703, 707, 711, 722, 747, 751, 759, 764, 776, 783, 800, 817, 845, 852, 862, 863, 871, 877, 908, 917, 941, 981, 983, 999, 1000, 1014, 1020, 1037, 1052, 1067, 1089, 1144, 1161, 1170, 1178, 1189, 1198, 1233, 1285, 1290, 1292, 1293, 1298, 1300, 1334, 1335, 1355, 1356, 1376, 1444, 1450, 1450, 1454, 1456, 1458, 1462, 1464, 1464, 1466, 1472, 1474, 1476, 1485, 1492, 1501, 1507, 1532, 1569, 1630, 1652, 3008, 3024, 3026, 3028, 3029, 3030, 3033, 3049, 3062, 3078, 3109, 3109, 3111, 3112, 3116, 3117, 3118, 3122, 3125, 3130, 3144, 3153, 3161, 3165, 3176, 3190, 3199, 3286
Zero-point energy: 261.7 kcal/mol
Entropy at 298.15 K (vibrations below 60 cm^-1 counted as 60): 770.5 J/(mol K)
Rotational constants (GHz): 0.281, 0.183, 0.149

51
CSc1cc(O[Si](C)(C)CCc2ccccc2)nn1[Si](C)(C)C
C 1.030 3.798 2.202
S 1.134 3.545 0.426
C 0.106 2.138 0.290
C -0.637 1.488 1.249
C -1.206 0.407 0.546
O -1.993 -0.533 1.089
Si -2.369 -1.978 0.336
C -3.212 -2.938 1.685
C -3.512 -1.680 -1.097
C -0.834 -2.863 -0.258
C 0.216 -3.231 0.803
C 0.959 -2.051 1.378
C 1.774 -1.260 0.564
C 2.500 -0.200 1.091
C 2.422 0.090 2.451
C 1.602 -0.676 3.269
C 0.876 -1.736 2.733
N -0.872 0.389 -0.728
N -0.040 1.479 -0.896
Si 0.698 1.727 -2.494
C 2.538 1.501 -2.335
C 0.295 3.450 -3.063
C -0.047 0.450 -3.610
H 0.010 4.036 2.495
H 1.380 2.914 2.730
H 1.677 4.642 2.427
H -0.741 1.714 2.293
H -3.528 -3.919 1.328
H -2.548 -3.085 2.538
H -4.096 -2.408 2.039
H -3.835 -2.623 -1.542
H -3.008 -1.090 -1.862
H -4.402 -1.136 -0.778
H -0.379 -2.259 -1.046
H -1.184 -3.782 -0.742
H 0.947 -3.910 0.357
H -0.255 -3.782 1.620
H 1.842 -1.483 -0.495
H 3.126 0.401 0.446
H 2.999 0.906 2.865
H 1.531 -0.458 4.326
H 0.243 -2.333 3.377
H 2.778 0.478 -2.040
H 3.030 1.703 -3.288
H 2.956 2.177 -1.589
H 0.759 3.644 -4.031
H 0.653 4.205 -2.363
H -0.783 3.576 -3.172
H 0.364 0.551 -4.616
H 0.165 -0.556 -3.247
H -1.129 0.562 -3.664

[O-][N+]#CC1CC1, C4H5NO

Harmonic vibrations (cm^-1): 56, 87, 389, 401, 464, 492, 693, 798, 829, 907, 931, 1067, 1089, 1105, 1122, 1208, 1217, 1330, 1437, 1475, 1511, 2403, 3159, 3163, 3190, 3250, 3263
Zero-point energy: 52.9 kcal/mol
Entropy at 298.15 K (vibrations below 60 cm^-1 counted as 60): 328.6 J/(mol K)
Rotational constants (GHz): 14.649, 1.741, 1.711

11
[O-][N+]#CC1CC1
O -2.339 -0.295 -2.751
N -1.403 -0.198 -1.984
C -0.500 -0.103 -1.263
C 0.566 0.002 -0.302
C 0.405 -0.659 1.047
C 0.354 0.832 0.943
H 1.557 0.007 -0.730
H -0.520 -1.184 1.225
H 1.287 -1.114 1.469
H -0.606 1.311 1.051
H 1.200 1.401 1.294

CN(CC(N)=O)C(=O)C[S@](C)=O, C6H12N2O3S

Harmonic vibrations (cm^-1): 41, 62, 75, 100, 128, 134, 170, 190, 212, 247, 315, 318, 340, 389, 404, 432, 480, 529, 532, 560, 602, 649, 701, 738, 774, 818, 871, 884, 964, 968, 998, 1048, 1081, 1107, 1127, 1150, 1166, 1226, 1265, 1330, 1345, 1358, 1395, 1437, 1456, 1460, 1461, 1469, 1490, 1512, 1539, 1647, 1712, 1762, 3042, 3047, 3086, 3094, 3124, 3150, 3152, 3154, 3163, 3166, 3495, 3688
Zero-point energy: 120.8 kcal/mol
Entropy at 298.15 K (vibrations below 60 cm^-1 counted as 60): 483.5 J/(mol K)
Rotational constants (GHz): 1.379, 0.540, 0.512

24
CN(CC(N)=O)C(=O)C[S@](C)=O
C -1.509 -1.392 -0.417
N -1.199 -0.076 0.130
C -1.821 1.074 -0.493
C -1.243 1.458 -1.852
N -0.058 0.907 -2.183
O -1.859 2.229 -2.566
C -0.305 0.135 1.125
O -0.036 1.246 1.566
C 0.438 -1.073 1.653
S 1.997 -1.275 0.726
C 2.842 0.185 1.319
O 1.667 -1.018 -0.706
H -0.610 -1.908 -0.744
H -2.143 -1.247 -1.287
H -2.054 -2.003 0.303
H -1.702 1.930 0.167
H -2.883 0.891 -0.639
H 0.349 1.196 -3.054
H 0.477 0.307 -1.569
H 0.696 -0.906 2.696
H -0.094 -2.014 1.545
H 3.063 0.057 2.377
H 2.220 1.062 1.156
H 3.765 0.237 0.747

N#CCC[C@H](CO)c1ccc(C#N)cc1, C12H12N2O

Harmonic vibrations (cm^-1): 27, 37, 58, 84, 107, 134, 139, 170, 223, 241, 282, 285, 314, 367, 376, 408, 478, 492, 511, 551, 567, 594, 655, 719, 749, 797, 832, 853, 859, 869, 927, 977, 993, 1023, 1039, 1046, 1050, 1105, 1124, 1130, 1183, 1200, 1202, 1222, 1229, 1273, 1309, 1328, 1349, 1360, 1369, 1396, 1402, 1419, 1450, 1480, 1498, 1511, 1548, 1611, 1660, 2282, 2294, 3028, 3030, 3053, 3065, 3096, 3109, 3120, 3182, 3184, 3208, 3210, 3843
Zero-point energy: 135.7 kcal/mol
Entropy at 298.15 K (vibrations below 60 cm^-1 counted as 60): 505.2 J/(mol K)
Rotational constants (GHz): 0.976, 0.336, 0.285

27
N#CCC[C@H](CO)c1ccc(C#N)cc1
N -1.632 -1.133 -3.360
C -0.903 -1.563 -2.572
C 0.041 -2.040 -1.560
C 1.192 -1.052 -1.359
C 0.714 0.353 -0.990
C 1.896 1.319 -0.890
O 2.636 1.396 -2.094
C -0.091 0.364 0.285
C -1.432 0.747 0.272
C -2.184 0.760 1.439
C -1.592 0.385 2.645
C -2.359 0.394 3.857
N -2.974 0.398 4.838
C -0.251 -0.005 2.674
C 0.486 -0.015 1.500
H 0.419 -3.013 -1.871
H -0.511 -2.183 -0.630
H 1.839 -1.441 -0.570
H 1.791 -0.989 -2.266
H 0.065 0.711 -1.795
H 1.535 2.304 -0.583
H 2.599 0.974 -0.132
H 2.111 1.867 -2.743
H -1.895 1.029 -0.665
H -3.223 1.054 1.421
H 0.200 -0.297 3.611
H 1.522 -0.325 1.535

NN[C@H]1CN[C@@H](NO)N1, C3H11N5O

Harmonic vibrations (cm^-1): 63, 122, 180, 194, 285, 309, 316, 358, 412, 475, 566, 585, 669, 760, 784, 836, 864, 881, 914, 930, 966, 1009, 1050, 1073, 1087, 1096, 1154, 1161, 1197, 1259, 1301, 1318, 1333, 1351, 1371, 1389, 1418, 1432, 1486, 1505, 1508, 1518, 1667, 2991, 3046, 3062, 3131, 3434, 3499, 3514, 3524, 3566, 3580, 3840
Zero-point energy: 110.6 kcal/mol
Entropy at 298.15 K (vibrations below 60 cm^-1 counted as 60): 383.9 J/(mol K)
Rotational constants (GHz): 2.547, 1.327, 1.129

20
NN[C@H]1CN[C@@H](NO)N1
N 0.086 1.245 -1.915
N 1.146 0.295 -1.837
C 1.150 -0.487 -0.610
C 1.462 0.376 0.629
N 0.210 0.507 1.374
C -0.495 -0.731 1.098
N -1.932 -0.651 1.259
O -2.416 0.501 0.551
N -0.150 -1.073 -0.275
H -0.710 0.906 -1.380
H 0.411 2.106 -1.498
H 1.026 -0.327 -2.625
H 1.913 -1.254 -0.757
H 2.196 -0.131 1.255
H 1.863 1.348 0.354
H -0.346 1.245 0.957
H -0.180 -1.496 1.818
H -2.118 -0.421 2.230
H -2.910 0.105 -0.169
H -0.205 -2.063 -0.460